# Conformers of COC(=O)[C@@H]1CCC(=O)[C@H](N)C1, computed (gas phase, atoms numbered as in the SMILES, hydrogens last, ±0.4 kJ/mol)

conformer: shape, ΔE (kJ/mol)
1: C1-O2-C3-O4 1°; O2-C3-C5-C6 -160°; C8-C10-N11-H22 -61°, 0.0
2: C1-O2-C3-O4 -1°; O2-C3-C5-C6 -81°; C8-C10-N11-H22 49°, 0.2
3: C1-O2-C3-O4 -1°; O2-C3-C5-C6 55°; C8-C10-N11-H22 54°, 2.8
4: C1-O2-C3-O4 -4°; O2-C3-C5-C6 -11°; C8-C10-N11-H22 73°, 5.1